Conformers of NC(=O)CCCCCC(F)(F)F (computed, isolated molecules, atoms numbered as in the SMILES, hydrogens last, ±0.004 eV)

conformer,shape,ΔE (eV)
1,H13-N1-C2-O3 -9°; N1-C2-C4-C5 156°; C2-C4-C5-C6 -68°; C4-C5-C6-C7 178°; C5-C6-C7-C8 -179°,0.000
2,H13-N1-C2-O3 -177°; N1-C2-C4-C5 146°; C2-C4-C5-C6 -82°; C4-C5-C6-C7 63°; C5-C6-C7-C8 65°,0.000
3,H13-N1-C2-O3 8°; N1-C2-C4-C5 -156°; C2-C4-C5-C6 69°; C4-C5-C6-C7 -177°; C5-C6-C7-C8 68°,0.010
4,H13-N1-C2-O3 -5°; N1-C2-C4-C5 145°; C2-C4-C5-C6 -62°; C4-C5-C6-C7 -56°; C5-C6-C7-C8 -59°,0.034
5,H13-N1-C2-O3 173°; N1-C2-C4-C5 -179°; C2-C4-C5-C6 180°; C4-C5-C6-C7 180°; C5-C6-C7-C8 180°,0.036